Geometry (calculated, gas phase, Å, at the energy minimum)

**CO[C@@]12CC[C@@H](NC(C)=O)CC[C@@]13CCCC[C@H]3N2, C15H26N2O2**

Rotational constants (GHz): 0.718, 0.215, 0.191

45
CO[C@@]12CC[C@@H](NC(C)=O)CC[C@@]13CCCC[C@H]3N2 C15H26N2O2
C -1.4118 -1.9888 -2.4660
O -1.2412 -0.8468 -1.6520
C -0.8923 -1.1377 -0.3186
C 0.5083 -1.7364 -0.2360
C 1.5831 -0.9304 -0.9574
C 2.0908 0.2865 -0.1867
N 3.1244 0.9605 -0.9580
C 4.4085 0.5224 -0.9816
C 5.3602 1.3312 -1.8296
O 4.7798 -0.4451 -0.3377
C 1.0210 1.3057 0.1907
C 0.0186 0.7807 1.2231
C -1.1809 0.0606 0.6252
C -2.2160 1.0349 0.0728
C -2.9142 1.8061 1.2039
C -3.1740 0.9280 2.4415
C -3.2655 -0.5452 2.0515
C -1.9046 -0.9744 1.5282
N -1.8995 -1.9387 0.4006
H -0.4592 -2.4722 -2.6994
H -1.8661 -1.6472 -3.3916
H -2.0775 -2.7081 -1.9847
H 0.4609 -2.7395 -0.6679
H 0.7712 -1.8766 0.8159
H 1.1941 -0.5988 -1.9230
H 2.4482 -1.5663 -1.1485
H 2.5775 -0.0652 0.7260
H 2.8602 1.7241 -1.5540
H 6.0425 1.8629 -1.1689
H 4.8552 2.0516 -2.4700
H 5.9484 0.6511 -2.4393
H 1.5333 2.1789 0.5994
H 0.4938 1.6359 -0.7106
H -0.3493 1.6179 1.8195
H 0.5436 0.1254 1.9232
H -1.7619 1.7258 -0.6389
H -2.9527 0.4640 -0.4893
H -3.8618 2.1876 0.8211
H -2.3286 2.6808 1.4912
H -4.0787 1.2553 2.9532
H -2.3560 1.0427 3.1588
H -4.0081 -0.6859 1.2646
H -3.5685 -1.1600 2.8999
H -1.2600 -1.2831 2.3583
H -1.5952 -2.8744 0.6409

**CO[C@@]12CC[C@H](NC(C)=O)CC[C@@]13CCCC[C@H]3N2, C15H26N2O2**

Rotational constants (GHz): 0.619, 0.259, 0.223

45
CO[C@@]12CC[C@H](NC(C)=O)CC[C@@]13CCCC[C@H]3N2 C15H26N2O2
C 2.0815 -2.2461 -2.6497
O 0.7860 -2.0347 -2.1294
C 0.6937 -0.9868 -1.1821
C 0.5715 0.3146 -1.9708
C 0.4090 1.6221 -1.2021
C -1.0309 1.9350 -0.7910
N -1.1283 3.3143 -0.3085
C -0.4733 3.7795 0.7850
C -0.6810 5.2441 1.0909
O 0.2558 3.0796 1.4710
C -1.6835 0.9932 0.2207
C -1.6912 -0.4881 -0.1424
C -0.3726 -1.2542 -0.0787
C -0.6632 -2.7549 0.0706
C -0.7317 -3.1949 1.5275
C 0.6258 -2.9691 2.1810
C 0.9242 -1.4781 2.2368
C 0.7233 -0.7654 0.9126
N 1.7360 -1.0122 -0.1468
H 2.0172 -3.1217 -3.2897
H 2.4304 -1.4019 -3.2514
H 2.7945 -2.4329 -1.8458
H 1.4771 0.3903 -2.5774
H -0.2542 0.1884 -2.6766
H 0.7236 2.4380 -1.8564
H 1.0623 1.6627 -0.3323
H -1.6315 1.9062 -1.7050
H -1.7188 3.9540 -0.8057
H -0.8268 5.3564 2.1613
H 0.2241 5.7838 0.8173
H -1.5245 5.6785 0.5586
H -1.2143 1.1420 1.1921
H -2.7207 1.3205 0.3268
H -2.3862 -0.9782 0.5449
H -2.1172 -0.6319 -1.1420
H -1.5909 -2.9855 -0.4586
H 0.1216 -3.3287 -0.4170
H -1.0135 -4.2476 1.5762
H -1.4992 -2.6347 2.0731
H 1.3917 -3.4807 1.5931
H 0.6541 -3.3880 3.1877
H 0.2522 -1.0140 2.9655
H 1.9423 -1.2884 2.5846
H 0.6172 0.3010 1.1138
H 2.4383 -0.2854 -0.2318

**C[C@@H](OO)C(=O)O, C3H6O4**

Rotational constants (GHz): 3.547, 2.476, 1.664

13
C[C@@H](OO)C(=O)O C3H6O4
C -0.6015 -1.4911 -0.0608
C -0.4819 0.0068 0.1508
O -0.4189 0.2029 1.5416
O -0.4463 1.6285 1.7768
C 0.7636 0.5631 -0.5143
O 1.6844 1.0832 0.0603
O 0.7177 0.4137 -1.8478
H -0.6683 -1.7110 -1.1226
H 0.2655 -2.0006 0.3551
H -1.4956 -1.8544 0.4385
H -1.3458 0.5318 -0.2639
H 0.4976 1.8262 1.6855
H 1.5296 0.8010 -2.1993

**C1CC[C@@H]2CCN[C@@H]2COC1, C9H17NO**

Rotational constants (GHz): 1.835, 0.895, 0.664

28
C1CC[C@@H]2CCN[C@@H]2COC1 C9H17NO
C 0.7962 1.5204 -1.7094
C 0.3384 2.2110 -0.4291
C 0.0819 1.2873 0.7568
C -0.8800 0.1379 0.4768
C -1.5202 -0.3933 1.7660
C -1.9313 -1.8015 1.3905
N -0.7546 -2.2423 0.6551
C -0.3112 -1.1419 -0.2165
C 1.2031 -1.2972 -0.3776
O 1.7431 -0.7581 -1.5651
C 2.0304 0.6268 -1.5557
H 1.0050 2.2887 -2.4558
H -0.0049 0.9047 -2.1235
H 1.0865 2.9535 -0.1394
H -0.5780 2.7668 -0.6431
H 1.0216 0.8939 1.1488
H -0.3410 1.8893 1.5649
H -1.6831 0.5211 -0.1602
H -2.3461 0.2323 2.1010
H -0.7717 -0.4351 2.5598
H -2.1110 -2.4479 2.2482
H -2.8427 -1.7759 0.7771
H -0.9104 -3.0918 0.1311
H -0.7402 -1.2190 -1.2229
H 1.3999 -2.3673 -0.4343
H 1.7343 -0.9199 0.5019
H 2.7010 0.7716 -2.4004
H 2.5853 0.8857 -0.6452

**C=CCS/C=C\OC, C6H10OS**

Rotational constants (GHz): 4.641, 0.721, 0.646

18
C=CCS/C=C\OC C6H10OS
C 0.1682 1.5672 2.9988
C -0.7248 1.8237 2.0435
C -0.3556 2.2152 0.6538
S -0.9238 1.0148 -0.5872
C 0.0127 -0.3716 -0.0845
C 0.2279 -1.4237 -0.8771
O -0.2776 -1.4813 -2.1351
C 0.2846 -2.5081 -2.9329
H 1.2302 1.6526 2.8078
H -0.1382 1.2758 3.9926
H -1.7841 1.7231 2.2479
H 0.7200 2.3557 0.5560
H -0.8504 3.1421 0.3636
H 0.3741 -0.3909 0.9335
H 0.7806 -2.2903 -0.5331
H -0.2244 -2.4734 -3.8900
H 0.1279 -3.4863 -2.4745
H 1.3526 -2.3446 -3.0831